**Bonds broken and formed (computed, gas phase, 298.15 K, bond dissociation enthalpies in kcal/mol, from a machine-learned potential, ±0.6 kcal/mol)**

CC(=O)CCc1nc(NCO)ns1 + Cl (hydrogen chloride) → CC(=O)CC(Cl)c1nc(NCO)ns1 + [H][H] (hydrogen); broken C-H in CC(=O)CCc1nc(NCO)ns1 88.1, Cl-H in Cl (hydrogen chloride) 103.0; formed C-Cl in CC(=O)CC(Cl)c1nc(NCO)ns1 69.6, H-H in [H][H] (hydrogen) 104.1; ΔH 191.1 - 173.7 = 17.4 kcal/mol